Bond strengths, computed (gas phase, 298.15 K, ±0.6 kcal/mol):

**CP(C)Cc1cccc(B(O)O)c1**

| bond | radicals formed | bond dissociation enthalpy (kcal/mol) |
| --- | --- | --- |
| C-P | [CH3] + C[P]Cc1cccc(B(O)O)c1 | 74.6 |
| C-P | C[P]C + [CH2]c1cccc(B(O)O)c1 | 62.6 |
| C-C | [CH2]P(C)C + OB(O)c1c[c]ccc1 | 99.1 |
| C-B | CP(C)Cc1c[c]ccc1 + O[B]O | 117.4 |
| B-O | CP(C)Cc1cccc([B]O)c1 + [OH] | 148.4 |
| C-H | [CH2]P(C)Cc1cccc(B(O)O)c1 + [H] | 97.4 |
| C-H | CP(C)[CH]c1cccc(B(O)O)c1 + [H] | 87.6 |
| C-H | CP(C)Cc1[c]ccc(B(O)O)c1 + [H] | 112.2 |
| C-H | CP(C)Cc1c[c]cc(B(O)O)c1 + [H] | 112.4 |
| C-H | CP(C)Cc1cc[c]c(B(O)O)c1 + [H] | 110.6 |
| O-H | CP(C)Cc1cccc(B([O])O)c1 + [H] | 115.0 |
| C-H | CP(C)Cc1[c]c(B(O)O)ccc1 + [H] | 110.1 |

**C=Cc1ncc(-c2ccccc2)cn1**

| bond | radicals formed | bond dissociation enthalpy (kcal/mol) |
| --- | --- | --- |
| C-C | [CH]=C + [c]1ncc(-c2ccccc2)cn1 | 115.4 |
| C-C | C=Cc1nc[c]cn1 + [c]1ccccc1 | 120.1 |
| C-H | [CH]=Cc1ncc(-c2ccccc2)cn1 + [H] | 112.4 |
| C-H | C=[C]c1ncc(-c2ccccc2)cn1 + [H] | 112.4 |
| C-H | C=Cc1n[c]c(-c2ccccc2)cn1 + [H] | 105.9 |
| C-H | C=Cc1ncc(-c2[c]cccc2)cn1 + [H] | 112.7 |
| C-H | C=Cc1ncc(-c2c[c]ccc2)cn1 + [H] | 112.8 |
| C-H | C=Cc1ncc(-c2cc[c]cc2)cn1 + [H] | 113.1 |

**CC(=O)Nc1cc(OC(C)=O)oc1N(C)C**

| bond | radicals formed | bond dissociation enthalpy (kcal/mol) |
| --- | --- | --- |
| C-C | [CH3] + CC(=O)Oc1cc(N[C]=O)c(N(C)C)o1 | 88.7 |
| C-N | C[C]=O + CC(=O)Oc1cc([NH])c(N(C)C)o1 | 75.6 |
| C-N | CC([NH])=O + CC(=O)Oc1c[c]c(N(C)C)o1 | 114.7 |
| C-O | CC(=O)Nc1c[c]oc1N(C)C + CC([O])=O | 105.2 |
| C-O | CC(=O)Nc1cc([O])oc1N(C)C + C[C]=O | 51.0 |
| C-C | CC(=O)Nc1cc(O[C]=O)oc1N(C)C + [CH3] | 96.5 |
| C-N | CC(=O)Nc1[c]oc(OC(C)=O)c1 + C[N]C | 103.3 |
| C-N | C[N]c1oc(OC(C)=O)cc1NC(C)=O + [CH3] | 54.0 |
| C-H | [CH2]C(=O)Nc1cc(OC(C)=O)oc1N(C)C + [H] | 97.9 |
| N-H | CC(=O)[N]c1cc(OC(C)=O)oc1N(C)C + [H] | 84.0 |
| C-H | CC(=O)Nc1[c]c(OC(C)=O)oc1N(C)C + [H] | 121.9 |
| C-H | [CH2]C(=O)Oc1cc(NC(C)=O)c(N(C)C)o1 + [H] | 98.5 |
| C-H | [CH2]N(C)c1oc(OC(C)=O)cc1NC(C)=O + [H] | 95.4 |

**CCCNS(=O)(=O)c1cccc(C(=O)O)c1**

| bond | radicals formed | bond dissociation enthalpy (kcal/mol) |
| --- | --- | --- |
| C-C | [CH3] + [CH2]CNS(=O)(=O)c1cccc(C(=O)O)c1 | 90.3 |
| C-C | [CH2]C + [CH2]NS(=O)(=O)c1cccc(C(=O)O)c1 | 85.0 |
| C-N | [CH2]CC + [NH]S(=O)(=O)c1cccc(C(=O)O)c1 | 90.3 |
| N-S | CCC[NH] + O=C(O)c1cccc([S](=O)=O)c1 | 74.9 |
| C-S | CCCN[S](=O)=O + O=C(O)c1c[c]ccc1 | 84.6 |
| C-C | CCCNS(=O)(=O)c1c[c]ccc1 + O=[C]O | 106.5 |
| C-O | CCCNS(=O)(=O)c1cccc([C]=O)c1 + [OH] | 110.1 |
| C-H | [CH2]CCNS(=O)(=O)c1cccc(C(=O)O)c1 + [H] | 101.8 |
| C-H | C[CH]CNS(=O)(=O)c1cccc(C(=O)O)c1 + [H] | 99.2 |
| C-H | CC[CH]NS(=O)(=O)c1cccc(C(=O)O)c1 + [H] | 94.7 |
| N-H | CCC[N]S(=O)(=O)c1cccc(C(=O)O)c1 + [H] | 101.0 |
| C-H | CCCNS(=O)(=O)c1[c]ccc(C(=O)O)c1 + [H] | 114.5 |
| C-H | CCCNS(=O)(=O)c1c[c]cc(C(=O)O)c1 + [H] | 113.5 |
| C-H | CCCNS(=O)(=O)c1cc[c]c(C(=O)O)c1 + [H] | 114.5 |
| O-H | CCCNS(=O)(=O)c1cccc(C([O])=O)c1 + [H] | 110.3 |
| C-H | CCCNS(=O)(=O)c1[c]c(C(=O)O)ccc1 + [H] | 115.2 |

**CS(=O)(=O)c1ccc([N+](=O)[O-])cn1**

| bond | radicals formed | bond dissociation enthalpy (kcal/mol) |
| --- | --- | --- |
| C-S | [CH3] + O=[N+]([O-])c1ccc([S](=O)=O)nc1 | 73.9 |
| C-S | C[S](=O)=O + O=[N+]([O-])c1cc[c]nc1 | 75.4 |
| C-H | [CH2]S(=O)(=O)c1ccc([N+](=O)[O-])cn1 + [H] | 104.9 |
| C-H | CS(=O)(=O)c1[c]cc([N+](=O)[O-])cn1 + [H] | 116.6 |
| C-H | CS(=O)(=O)c1c[c]c([N+](=O)[O-])cn1 + [H] | 115.7 |
| C-H | CS(=O)(=O)c1ccc([N+](=O)[O-])[c]n1 + [H] | 110.8 |
| C-N | CS(=O)(=O)c1cc[c]cn1 + O=[N+][O-] | 70.3 |

**CC(=O)NCSCCO**

| bond | radicals formed | bond dissociation enthalpy (kcal/mol) |
| --- | --- | --- |
| C-C | [CH3] + O=[C]NCSCCO | 89.0 |
| C-N | C[C]=O + [NH]CSCCO | 94.4 |
| C-N | CC([NH])=O + [CH2]SCCO | 89.7 |
| C-S | [CH2]NC(C)=O + OCC[S] | 69.0 |
| C-S | CC(=O)NC[S] + [CH2]CO | 77.5 |
| C-C | [CH2]SCNC(C)=O + [CH2]O | 81.8 |
| C-O | [CH2]CSCNC(C)=O + [OH] | 94.4 |
| C-H | [CH2]C(=O)NCSCCO + [H] | 98.3 |
| N-H | CC(=O)[N]CSCCO + [H] | 108.0 |
| C-H | CC(=O)N[CH]SCCO + [H] | 90.3 |
| C-H | CC(=O)NCS[CH]CO + [H] | 94.7 |
| C-H | CC(=O)NCSC[CH]O + [H] | 89.6 |
| O-H | CC(=O)NCSCC[O] + [H] | 106.6 |

**CCc1cc(C2CC2)no1**

| bond | radicals formed | bond dissociation enthalpy (kcal/mol) |
| --- | --- | --- |
| C-C | [CH3] + [CH2]c1cc(C2CC2)no1 | 77.7 |
| C-C | [CH2]C + [c]1cc(C2CC2)no1 | 110.7 |
| C-C | CCc1c[c]no1 + [CH]1CC1 | 118.2 |
| C-H | [CH2]Cc1cc(C2CC2)no1 + [H] | 102.8 |
| C-H | C[CH]c1cc(C2CC2)no1 + [H] | 86.9 |
| C-H | CCc1[c]c(C2CC2)no1 + [H] | 120.6 |
| C-H | CCc1cc([C]2CC2)no1 + [H] | 102.0 |
| C-H | CCc1cc(C2[CH]C2)no1 + [H] | 108.8 |